Computed effects of one substituent (isolated molecules, 298.15 K, ±2 kJ/mol):

**Addition of methanol to the carbonyl group with CO**

substituent: molecule; product; reaction enthalpy (kJ/mol)
amino: NCC(Cl)C=O; COC(O)C(Cl)CN; -67.6
4-chlorophenyl: O=CC(Cl)Cc1ccc(Cl)cc1; COC(O)C(Cl)Cc1ccc(Cl)cc1; -65.2
4-cyanophenyl: N#Cc1ccc(CC(Cl)C=O)cc1; COC(O)C(Cl)Cc1ccc(C#N)cc1; -64.6
H: CC(Cl)C=O; COC(O)C(C)Cl; -59.5
chloromethyl: O=CC(Cl)CCCl; COC(O)C(Cl)CCCl; -55.5

**Bond dissociation enthalpy**

substituent: molecule; product; bond dissociation enthalpy (kJ/mol)
H: C[SiH2]c1ccc(Cl)cc1; C[SiH]c1ccc(Cl)cc1 + [H]; 382.7
cyclopropyl: Clc1ccc([SiH2]CC2CC2)cc1; Clc1ccc([SiH]CC2CC2)cc1 + [H]; 382.8
chloro: ClC[SiH2]c1ccc(Cl)cc1; ClC[SiH]c1ccc(Cl)cc1 + [H]; 382.8
carbamoyl: NC(=O)C[SiH2]c1ccc(Cl)cc1; NC(=O)C[SiH]c1ccc(Cl)cc1 + [H]; 383.4
2-oxopropyl: CC(=O)CC[SiH2]c1ccc(Cl)cc1; CC(=O)CC[SiH]c1ccc(Cl)cc1 + [H]; 387.0

**Hydrolysis of the C(=O)-O bond with O**

mercapto: CC(CS)OC(=O)CB(O)O; CC(O)CS + O=C(O)CB(O)O; 7.6
ethynyl: C#CCC(C)OC(=O)CB(O)O; C#CCC(C)O + O=C(O)CB(O)O; 11.5
phenoxy: CC(COc1ccccc1)OC(=O)CB(O)O; CC(O)COc1ccccc1 + O=C(O)CB(O)O; 12.8
chloromethyl: CC(CCCl)OC(=O)CB(O)O; CC(O)CCCl + O=C(O)CB(O)O; 14.0
H: CC(C)OC(=O)CB(O)O; CC(C)O + O=C(O)CB(O)O; 20.1